## Geometry and vibrations of OCC[C@H]1CS[C@H]2NCC[C@@H]12, C8H15NOS (calculated, gas phase, Å, at the energy minimum)

26
C8H15NOS
S 2.7440 0.5114 0.2942
H -2.1687 -1.3659 -0.1748
H 1.8261 1.9228 2.6802
C 0.2334 2.2245 1.3899
H -0.3202 2.9905 1.9281
H 2.1937 -0.2116 -1.9260
C 1.4193 0.2481 1.5698
C 1.6297 0.2297 -1.1067
H -1.5852 1.0605 1.3224
C -0.6697 1.1729 0.7448
H -0.1862 -1.3699 -2.4754
H 1.0369 -1.6752 -0.3855
H 0.8553 2.7098 0.6285
N 1.0285 1.4213 2.3138
H 1.7835 -0.5241 2.2420
C 0.1466 -0.1432 0.7908
H -0.3959 -0.8955 1.3626
H 1.1940 1.1701 -1.4485
C -1.6619 -1.8375 -1.0219
H -0.9497 1.4546 -0.2685
H -1.2138 -2.7729 -0.6698
H -3.2951 -2.6271 -1.7355
H -1.0359 0.0267 -1.8465
C 0.5557 -0.7094 -0.5713
C -0.5829 -0.9244 -1.5610
O -2.5816 -2.0862 -2.0759

Vibrational wavenumbers, cm⁻¹: 58, 84, 93, 123, 200, 219, 257, 266, 309, 354, 385, 442, 530, 569, 617, 650, 749, 762, 788, 812, 861, 895, 921, 957, 960, 996, 1018, 1051, 1061, 1073, 1082, 1112, 1129, 1153, 1173, 1215, 1223, 1228, 1237, 1242, 1265, 1293, 1299, 1316, 1328, 1333, 1348, 1372, 1390, 1394, 1445, 1462, 1488, 1498, 1505, 1525, 1532, 2991, 2996, 3018, 3035, 3045, 3048, 3068, 3078, 3092, 3104, 3110, 3115, 3122, 3545, 3858
Zero-point energy: 144.2 kcal/mol
Entropy at 298.15 K (vibrations below 60 cm^-1 counted as 60): 433.0 J/(mol K)
Rotational constants (GHz): 1.729, 0.599, 0.501